# Computed tautomeric equilibria (gas phase, 298.15 K, machine-learned potential, ±1.9 kJ/mol)

tautomer A: tautomer B, ΔH (A to B) (kJ/mol), ΔG (A to B) (kJ/mol)
CSc1cc(C2CC2)n[nH]1: CSc1cc(C2CC2)[nH]n1, 0.9, 1.3